Conformers of C=CC[C@H](c1nc[nH]n1)n1cnnc1N (computed, gas phase, atoms numbered as in the SMILES, hydrogens last, ±0.1 kcal/mol):

conformer: shape | ΔE (kcal/mol)
- 1: C1-C2-C3-C4 -105°; C2-C3-C4-C5 -176°; C3-C4-C5-N6 -64°; C3-C4-N10-C11 -118°; N13-C14-N15-H25 -10°; hydrogen bond N15-H···N6 2.13 Å | 0.00
- 2: C1-C2-C3-C4 114°; C2-C3-C4-C5 -179°; C3-C4-C5-N6 -64°; C3-C4-N10-C11 -119°; N13-C14-N15-H25 -9°; hydrogen bond N15-H···N6 2.13 Å | 0.08
- 3: C1-C2-C3-C4 115°; C2-C3-C4-C5 -60°; C3-C4-C5-N6 -60°; C3-C4-N10-C11 -120°; N13-C14-N15-H25 -9°; hydrogen bond N15-H···N6 2.12 Å | 0.45
- 4: C1-C2-C3-C4 -115°; C2-C3-C4-C5 -58°; C3-C4-C5-N6 -59°; C3-C4-N10-C11 -120°; N13-C14-N15-H25 -136°; hydrogen bond N15-H···N6 2.13 Å | 0.81
- 5: C1-C2-C3-C4 115°; C2-C3-C4-C5 -72°; C3-C4-C5-N6 159°; C3-C4-N10-C11 28°; N13-C14-N15-H25 129°; hydrogen bond N15-H···N6 2.27 Å | 1.06